## Enthalpies of homolysis, calculated (isolated molecules, 298.15 K, some bonds left out, from a machine-learned potential, ±0.02 eV)

### O=C(O)NCCl

| bond | radicals formed | enthalpy of homolysis (eV) |
| --- | --- | --- |
| N-H | O=C(O)[N]CCl + hydrogen atom, [H] | 4.859 |
| O-H | [O]C(=O)NCCl + hydrogen atom, [H] | 4.832 |
| C-O | O=[C]NCCl + hydroxyl radical, [OH] | 4.797 |
| C-N | O=[C]O + [NH]CCl | 4.382 |
| C-N | [NH]C(=O)O + [CH2]Cl | 4.159 |
| C-H | O=C(O)N[CH]Cl + hydrogen atom, [H] | 4.156 |
| C-Cl | [CH2]NC(=O)O + chlorine atom, [Cl] | 3.421 |

### O=C(O)NCO

| bond | radicals formed | enthalpy of homolysis (eV) |
| --- | --- | --- |
| O-H | [O]C(=O)NCO + hydrogen atom, [H] | 4.832 |
| C-O | O=[C]NCO + hydroxyl radical, [OH] | 4.796 |
| N-H | O=C(O)[N]CO + hydrogen atom, [H] | 4.769 |
| O-H | [O]CNC(=O)O + hydrogen atom, [H] | 4.664 |
| C-N | O=[C]O + [NH]CO | 4.452 |
| C-N | [NH]C(=O)O + [CH2]O | 4.301 |
| C-H | O=C(O)N[CH]O + hydrogen atom, [H] | 4.100 |
| C-O | [CH2]NC(=O)O + hydroxyl radical, [OH] | 4.056 |

### O=C(O)NCc1ccccc1

| bond | radicals formed | enthalpy of homolysis (eV) |
| --- | --- | --- |
| C-H | O=C(O)NCc1cc[c]cc1 + hydrogen atom, [H] | 4.893 |
| C-H | O=C(O)NCc1c[c]ccc1 + hydrogen atom, [H] | 4.884 |
| C-H | O=C(O)NCc1[c]cccc1 + hydrogen atom, [H] | 4.876 |
| O-H | [O]C(=O)NCc1ccccc1 + hydrogen atom, [H] | 4.778 |
| N-H | O=C(O)[N]Cc1ccccc1 + hydrogen atom, [H] | 4.748 |
| C-O | O=[C]NCc1ccccc1 + hydroxyl radical, [OH] | 4.738 |
| C-N | O=[C]O + [NH]Cc1ccccc1 | 4.418 |
| C-C | [CH2]NC(=O)O + phenyl radical, [c]1ccccc1 | 4.190 |
| C-N | [NH]C(=O)O + benzyl radical, [CH2]c1ccccc1 | 3.668 |
| C-H | O=C(O)N[CH]c1ccccc1 + hydrogen atom, [H] | 3.591 |

### O=C(O)NCl

| bond | radicals formed | enthalpy of homolysis (eV) |
| --- | --- | --- |
| O-H | [O]C(=O)NCl + hydrogen atom, [H] | 4.786 |
| N-H | O=C(O)[N]Cl + hydrogen atom, [H] | 4.188 |
| C-N | O=[C]O + [NH]Cl | 3.632 |
| Cl-N | [NH]C(=O)O + chlorine atom, [Cl] | 2.733 |

### O=C(O)Nc1ccc(C(F)(F)F)cc1

| bond | radicals formed | enthalpy of homolysis (eV) |
| --- | --- | --- |
| C-F | O=C(O)Nc1ccc([C](F)F)cc1 + fluorine atom, [F] | 5.185 |
| C-H | O=C(O)Nc1c[c]c(C(F)(F)F)cc1 + hydrogen atom, [H] | 4.950 |
| C-H | O=C(O)Nc1[c]cc(C(F)(F)F)cc1 + hydrogen atom, [H] | 4.935 |
| C-N | [NH]C(=O)O + FC(F)(F)c1cc[c]cc1 | 4.856 |
| C-C | O=C(O)Nc1cc[c]cc1 + F[C](F)F | 4.840 |
| O-H | [O]C(=O)Nc1ccc(C(F)(F)F)cc1 + hydrogen atom, [H] | 4.827 |
| C-O | O=[C]Nc1ccc(C(F)(F)F)cc1 + hydroxyl radical, [OH] | 4.752 |
| N-H | O=C(O)[N]c1ccc(C(F)(F)F)cc1 + hydrogen atom, [H] | 4.404 |
| C-N | O=[C]O + [NH]c1ccc(C(F)(F)F)cc1 | 3.892 |

### O=C(O)Nc1ccccc1

| bond | radicals formed | enthalpy of homolysis (eV) |
| --- | --- | --- |
| C-H | O=C(O)Nc1[c]cccc1 + hydrogen atom, [H] | 4.941 |
| C-H | O=C(O)Nc1cc[c]cc1 + hydrogen atom, [H] | 4.924 |
| C-H | O=C(O)Nc1c[c]ccc1 + hydrogen atom, [H] | 4.885 |
| C-N | [NH]C(=O)O + phenyl radical, [c]1ccccc1 | 4.827 |
| O-H | [O]C(=O)Nc1ccccc1 + hydrogen atom, [H] | 4.796 |
| C-O | O=[C]Nc1ccccc1 + hydroxyl radical, [OH] | 4.729 |
| N-H | O=C(O)[N]c1ccccc1 + hydrogen atom, [H] | 4.307 |
| C-N | O=[C]O + [NH]c1ccccc1 | 3.841 |

### O=C(O)Nc1ccco1

| bond | radicals formed | enthalpy of homolysis (eV) |
| --- | --- | --- |
| C-H | O=C(O)Nc1[c]cco1 + hydrogen atom, [H] | 5.294 |
| C-H | O=C(O)Nc1cc[c]o1 + hydrogen atom, [H] | 5.246 |
| C-H | O=C(O)Nc1c[c]co1 + hydrogen atom, [H] | 5.197 |
| C-N | [NH]C(=O)O + [c]1ccco1 | 5.131 |
| C-O | O=[C]Nc1ccco1 + hydroxyl radical, [OH] | 4.761 |
| N-H | O=C(O)[N]c1ccco1 + hydrogen atom, [H] | 3.728 |
| C-N | O=[C]O + [NH]c1ccco1 | 3.313 |

### O=C(O)Nc1cccs1

| bond | radicals formed | enthalpy of homolysis (eV) |
| --- | --- | --- |
| C-H | O=C(O)Nc1cc[c]s1 + hydrogen atom, [H] | 5.114 |
| C-H | O=C(O)Nc1[c]ccs1 + hydrogen atom, [H] | 5.044 |
| C-H | O=C(O)Nc1c[c]cs1 + hydrogen atom, [H] | 5.007 |
| C-N | [NH]C(=O)O + [c]1cccs1 | 4.902 |
| C-O | O=[C]Nc1cccs1 + hydroxyl radical, [OH] | 4.766 |
| N-H | O=C(O)[N]c1cccs1 + hydrogen atom, [H] | 3.724 |
| C-N | O=[C]O + [NH]c1cccs1 | 3.451 |